Bonds broken and formed, computed (gas phase, 298.15 K, bond dissociation enthalpies in kcal/mol, ±0.6 kcal/mol)

CC(C)(C)CNC(=O)NCC(=O)O + C -> CCNC(=O)NCC(=O)O + CC(C)C: ΔH 5.5 kcal/mol
  broken: C-C in CC(C)(C)CNC(=O)NCC(=O)O 81.6, C-H in C 104.7
  formed: C-C in CCNC(=O)NCC(=O)O 84.0, C-H in CC(C)C 96.8